## Enthalpies of isomers, computed (isolated molecules, 298.15 K)

### C11H11NO6 (±0.03 eV)

isomer,ΔH relative to the lowest isomer listed (eV)
O=C(O)CC[C@@H](C(=O)O)c1ccc([N+](=O)[O-])cc1,0.000
COC(=O)C[C@@H](C(=O)O)c1ccc([N+](=O)[O-])cc1,0.416
O=C(CCO)OC(=O)Cc1ccc([N+](=O)[O-])cc1,0.946
CC(=O)COC(=O)OCc1ccc([N+](=O)[O-])cc1,1.135
COCC(=O)OC(=O)Cc1ccc([N+](=O)[O-])cc1,1.550
O=C(OCc1ccc([N+](=O)[O-])cc1)OC[C@@H]1CO1,2.413

### C16H27FN4S (±0.014 eV)

isomer,ΔH relative to the lowest isomer listed (eV)
CN(CNC[C@@]12CCCCN[C@H]1CCC2)c1cc(CF)sn1,0.000
CN(CNC[C@@]12CCCCN[C@@H]1CCC2)c1cc(CF)sn1,0.011

### C8H12O4 (±0.01 eV)

isomer,ΔH relative to the lowest isomer listed (eV)
C#CCC[C@@H](O)[C@H](O)C(=O)OC,0.000
C#CCC[C@@H](O)[C@@H](O)C(=O)OC,0.030